Calculated enthalpies of isomers (gas phase, 298.15 K, machine-learned potential, ±1.5 kJ/mol)

C16H17NO:

isomer: enthalpy above the lowest of these (kJ/mol)
C=C/C=C(\C(=O)c1ccc(C#N)cc1)C(C)(C)C: 0
C=C/C=C(/C(=O)c1ccc(C#N)cc1)C(C)(C)C: 15

C8H16O2:

CC(C)(C)CCCC(=O)O: 0
CCC[C@@H](C)CC(=O)OC: 52
CC(C)CC(=O)C[C@@H](C)O: 66
CCO[C@@H]1CCCC[C@H]1O: 95
CC(C)[C@@H]1C[C@H](CO)CO1: 117
CC(C)CC(O)(O)C1CC1: 137
CCO[C@@H]1CCCCCO1: 143
C=C(C)CC(C)(OC)OC: 197